Computed molecules in contact (isolated molecules, best geometry found, against the relaxed molecules far apart, ±0.4 kJ/mol)

pair,binding energy (kJ/mol)
[SiH4] with C1=CCC=C1,10
CCCCCO with c1cc[nH]c1,27
CCCSSC with CC(N)=O,27